Geometry and vibrations of O=C[C@@H]1C[C@H](S(=O)(=O)c2ccno2)C[C@@H]2CCNC[C@@H]21, C13H18N2O4S, calculated (gas phase, Å, at the energy minimum):

38
O=C[C@@H]1C[C@H](S(=O)(=O)c2ccno2)C[C@@H]2CCNC[C@@H]21
C -0.41 0.45 0.08
C -0.59 0.07 2.57
H 0.71 0.98 4.02
H 1.78 -0.67 -1.28
O 0.93 1.85 -2.31
C 1.81 -3.26 -0.30
C 0.77 0.60 3.00
H -1.27 -0.74 -1.51
H -0.91 -0.67 3.31
N 1.74 -0.49 2.97
H -0.98 4.01 -2.17
H 0.49 1.06 0.21
C 0.60 -1.62 1.14
H 2.70 -1.76 1.64
C 0.70 -2.24 -0.26
N -3.80 2.29 -2.30
C -0.33 -0.23 -1.29
C 1.92 -1.00 1.62
C 0.83 -1.21 -1.37
O -0.23 0.28 -3.85
H 2.25 -0.22 0.92
H -3.75 4.33 -2.05
H -1.48 -1.13 1.03
H -0.23 -2.81 -0.41
C -3.17 3.43 -2.18
H 1.74 -4.05 0.48
O -2.80 1.32 -2.45
C -1.76 3.28 -2.24
H -1.27 1.12 0.12
H 0.36 -2.41 1.86
O 2.73 -3.24 -1.07
H 1.07 1.43 2.35
H 0.85 -1.70 -2.34
H 2.62 -0.18 3.34
S -0.16 0.96 -2.60
H -1.32 0.88 2.57
C -0.54 -0.59 1.19
C -1.61 1.94 -2.41

Frequencies (harmonic, cm-1): 25, 43, 50, 62, 77, 116, 135, 154, 169, 181, 211, 228, 249, 269, 310, 332, 343, 364, 383, 394, 403, 462, 480, 514, 548, 590, 621, 631, 635, 680, 699, 778, 810, 830, 836, 855, 874, 891, 910, 916, 921, 931, 940, 966, 981, 988, 1009, 1022, 1034, 1043, 1061, 1086, 1111, 1137, 1157, 1164, 1167, 1178, 1187, 1198, 1211, 1230, 1236, 1248, 1269, 1293, 1302, 1313, 1323, 1342, 1348, 1355, 1363, 1373, 1382, 1389, 1392, 1402, 1409, 1423, 1440, 1483, 1484, 1489, 1493, 1504, 1514, 1520, 1606, 1780, 2909, 2952, 2964, 2990, 3008, 3030, 3039, 3042, 3044, 3068, 3073, 3085, 3090, 3100, 3122, 3257, 3295, 3539
Zero-point energy: 8.484 eV
Entropy at 298.15 K (vibrations below 60 cm^-1 counted as 60): 569.2 J/(mol K)
Rotational constants (GHz): 0.504, 0.217, 0.175